Conformers (computed, gas phase, atoms numbered as in the SMILES, hydrogens last, ±0.004 eV)

**CCOC[C@@]1(C)S[C@@](N)(C#N)N[C@H]1Cl**

conformer: shape | energy above the lowest (eV)
1: C1-C2-O3-C4 -179°; C2-O3-C4-C5 170°; O3-C4-C5-C6 61°; S7-C8-N9-H25 71° | 0.000
2: C1-C2-O3-C4 178°; C2-O3-C4-C5 168°; O3-C4-C5-C6 177°; S7-C8-N9-H25 -54°; hydrogen bond N12-H···O3 2.11 Å | 0.037
3: C1-C2-O3-C4 -81°; C2-O3-C4-C5 166°; O3-C4-C5-C6 176°; S7-C8-N9-H25 52°; hydrogen bond N12-H···O3 2.06 Å | 0.073
4: C1-C2-O3-C4 76°; C2-O3-C4-C5 174°; O3-C4-C5-C6 177°; S7-C8-N9-H25 173°; hydrogen bond N12-H···O3 2.08 Å | 0.073
5: C1-C2-O3-C4 70°; C2-O3-C4-C5 159°; O3-C4-C5-C6 177°; S7-C8-N9-H25 173°; hydrogen bond N12-H···O3 2.07 Å | 0.073

**CCOC[C@@]1(C)S[C@](N)(C#N)N[C@H]1Cl**

1: C1-C2-O3-C4 -179°; C2-O3-C4-C5 173°; O3-C4-C5-C6 62°; S7-C8-N9-H25 50° | 0.000
2: C1-C2-O3-C4 179°; C2-O3-C4-C5 -175°; O3-C4-C5-C6 -58°; S7-C8-N9-H25 48° | 0.036
3: C1-C2-O3-C4 -77°; C2-O3-C4-C5 178°; O3-C4-C5-C6 61°; S7-C8-N9-H25 49° | 0.047
4: C1-C2-O3-C4 179°; C2-O3-C4-C5 176°; O3-C4-C5-C6 175°; S7-C8-N9-H25 -45°; hydrogen bond N12-H···O3 2.08 Å | 0.121
5: C1-C2-O3-C4 -179°; C2-O3-C4-C5 174°; O3-C4-C5-C6 63°; S7-C8-N9-H25 179° | 0.160

**CCOC[C@@]1(Cl)COCCC[C@@H]1[C@@](C)(C[N+](=O)[O-])[C@@H](C)CO**

1: C1-C2-O3-C4 -175°; C2-O3-C4-C5 114°; O3-C4-C5-Cl6 -55°; C11-C12-C13-C14 -168°; C12-C13-C15-N16 -145° | 0.000
2: C1-C2-O3-C4 67°; C2-O3-C4-C5 168°; O3-C4-C5-Cl6 -60°; C11-C12-C13-C14 65°; C12-C13-C15-N16 -76° | 0.015
3: C1-C2-O3-C4 -68°; C2-O3-C4-C5 -170°; O3-C4-C5-Cl6 -59°; C11-C12-C13-C14 67°; C12-C13-C15-N16 -67° | 0.041
4: C1-C2-O3-C4 -179°; C2-O3-C4-C5 -177°; O3-C4-C5-Cl6 -53°; C11-C12-C13-C14 -170°; C12-C13-C15-N16 55°; hydrogen bond O22-H···O17 1.85 Å | 0.084
5: C1-C2-O3-C4 70°; C2-O3-C4-C5 160°; O3-C4-C5-Cl6 165°; C11-C12-C13-C14 -167°; C12-C13-C15-N16 60° | 0.123

**CCOC[C@@]1(Cl)COCCC[C@@H]1[C@](C)(C[N+](=O)[O-])[C@@H](C)CO**

1: C1-C2-O3-C4 178°; C2-O3-C4-C5 175°; O3-C4-C5-Cl6 165°; C11-C12-C13-C14 -42°; C12-C13-C15-N16 -171° | 0.000
2: C1-C2-O3-C4 176°; C2-O3-C4-C5 -175°; O3-C4-C5-Cl6 176°; C11-C12-C13-C14 64°; C12-C13-C15-N16 154° | 0.098
3: C1-C2-O3-C4 73°; C2-O3-C4-C5 166°; O3-C4-C5-Cl6 168°; C11-C12-C13-C14 -155°; C12-C13-C15-N16 -59° | 0.118
4: C1-C2-O3-C4 68°; C2-O3-C4-C5 157°; O3-C4-C5-Cl6 -67°; C11-C12-C13-C14 157°; C12-C13-C15-N16 44° | 0.140
5: C1-C2-O3-C4 75°; C2-O3-C4-C5 172°; O3-C4-C5-Cl6 168°; C11-C12-C13-C14 -42°; C12-C13-C15-N16 -170° | 0.182

**CCOC[C@@]1(Cl)COCCC[C@H]1[C@@](C)(C[N+](=O)[O-])[C@@H](C)CO**

1: C1-C2-O3-C4 178°; C2-O3-C4-C5 174°; O3-C4-C5-Cl6 57°; C11-C12-C13-C14 41°; C12-C13-C15-N16 -175° | 0.000
2: C1-C2-O3-C4 -177°; C2-O3-C4-C5 117°; O3-C4-C5-Cl6 -59°; C11-C12-C13-C14 45°; C12-C13-C15-N16 -177° | 0.014
3: C1-C2-O3-C4 85°; C2-O3-C4-C5 -166°; O3-C4-C5-Cl6 56°; C11-C12-C13-C14 50°; C12-C13-C15-N16 173°; hydrogen bond O22-H···O18 2.09 Å | 0.038
4: C1-C2-O3-C4 71°; C2-O3-C4-C5 163°; O3-C4-C5-Cl6 177°; C11-C12-C13-C14 47°; C12-C13-C15-N16 180° | 0.081
5: C1-C2-O3-C4 -69°; C2-O3-C4-C5 -170°; O3-C4-C5-Cl6 -64°; C11-C12-C13-C14 -64°; C12-C13-C15-N16 -162° | 0.190

**CCOC[C@@]1(Cl)COCCC[C@H]1[C@@](C)(C[N+](=O)[O-])[C@H](C)CO**

1: C1-C2-O3-C4 179°; C2-O3-C4-C5 -179°; O3-C4-C5-Cl6 -179°; C11-C12-C13-C14 59°; C12-C13-C15-N16 63° | 0.000
2: C1-C2-O3-C4 -179°; C2-O3-C4-C5 176°; O3-C4-C5-Cl6 -69°; C11-C12-C13-C14 56°; C12-C13-C15-N16 65° | 0.119
3: C1-C2-O3-C4 69°; C2-O3-C4-C5 168°; O3-C4-C5-Cl6 -59°; C11-C12-C13-C14 -180°; C12-C13-C15-N16 -158° | 0.175
4: C1-C2-O3-C4 180°; C2-O3-C4-C5 -178°; O3-C4-C5-Cl6 164°; C11-C12-C13-C14 39°; C12-C13-C15-N16 -79° | 0.187
5: C1-C2-O3-C4 68°; C2-O3-C4-C5 162°; O3-C4-C5-Cl6 176°; C11-C12-C13-C14 48°; C12-C13-C15-N16 -177° | 0.225